One bond to hydrogen stretched or pressed: calculated positions (Å) and forces (kcal/mol/Å, ±0.2); atoms in the order of the SMILES, hydrogens last

molecule,bond,relaxed length (Å),length (Å),"force on H, away from its neighbour (kcal/mol/Å)",energy above the relaxed shape (kcal/mol)
ClCC/N=C\c1cccs1,C5–H15,1.089,1.001,87.4,3.5
CS[C@H]1CC[C@H](O)C1=O,C1–H12,1.088,0.957,148.7,8.5
Cc1ccc(Cl)cc1,C7–H14,1.079,0.950,155.1,8.9
CC(=O)O[C@H]1C=CCC[C@@H]1C(C)(C)C,C14–H34,1.091,1.004,84.9,3.4
N#CC/C=C/[C@H]1C[C@H]1c1ccco1,C5–H17,1.085,1.302,-94.4,12.5
N[C@](O)(CCc1ccccc1)C(F)F,C12–H27,1.088,1.197,-61.4,3.7
CC(=O)O/C=C/C=C/C=C/C1CCC1,C5–H18,1.079,1.403,-113.4,24.7

ClCC/N=C\c1cccs1

Positions:
Cl1 -2.121 1.021 -3.470
C2 -0.406 0.687 -3.101
C3 -0.244 0.391 -1.626
N4 1.157 0.114 -1.377
C5 1.547 -0.198 -0.204
C6 0.795 -0.340 1.041
C7 -0.533 -0.164 1.376
C8 -0.794 -0.427 2.742
C9 0.328 -0.796 3.432
S10 1.702 -0.826 2.428
H11 -0.100 -0.161 -3.705
H12 0.167 1.563 -3.389
H13 -0.869 -0.465 -1.357
H14 -0.585 1.250 -1.042
H15 2.527 -0.379 -0.111
H16 -1.296 0.141 0.683
H17 -1.770 -0.345 3.194
H18 0.411 -1.051 4.475

Forces:
Cl1 0.2 0.1 0.0
C2 -0.1 0.1 -0.3
C3 1.0 -0.1 0.0
N4 -3.3 1.3 -3.5
C5 -80.9 14.4 -4.7
C6 -2.2 0.5 -0.3
C7 0.2 -0.4 0.8
C8 -0.1 0.3 -0.3
C9 0.4 -0.3 0.5
S10 0.0 -0.1 0.3
H11 -0.1 0.2 0.1
H12 -0.1 -0.2 0.0
H13 -0.2 -0.1 0.1
H14 0.0 -0.1 -0.1
H15 85.6 -15.7 7.8
H16 -0.2 0.1 -0.2
H17 -0.1 0.0 0.1
H18 -0.1 0.1 -0.2

CS[C@H]1CC[C@H](O)C1=O

Positions:
C1 -0.573 2.852 -0.925
S2 0.834 1.727 -0.938
C3 -0.023 0.142 -0.786
C4 0.981 -1.022 -0.902
C5 0.622 -1.981 0.247
C6 0.219 -1.031 1.368
O7 -0.495 -1.608 2.420
C8 -0.605 -0.012 0.604
O9 -1.616 0.490 1.037
H10 -1.147 2.745 -0.010
H11 -1.211 2.673 -1.789
H12 -0.213 3.737 -0.979
H13 -0.823 0.093 -1.525
H14 0.937 -1.497 -1.877
H15 1.996 -0.646 -0.766
H16 -0.241 -2.596 -0.012
H17 1.443 -2.638 0.522
H18 1.119 -0.517 1.737
H19 -1.251 -1.029 2.582

Forces:
C1 -54.5 -131.3 7.0
S2 -0.9 -1.6 0.1
C3 0.3 0.3 -0.2
C4 0.2 -0.3 0.8
C5 0.2 -0.4 0.1
C6 0.8 0.4 -0.6
O7 -0.5 0.2 0.2
C8 -0.1 -0.1 0.5
O9 0.1 -0.1 -0.2
H10 -1.0 -2.3 0.2
H11 -0.6 -2.1 0.9
H12 56.4 137.3 -8.2
H13 0.1 0.1 -0.1
H14 0.0 -0.1 -0.3
H15 -0.1 0.0 0.0
H16 0.0 0.1 -0.1
H17 -0.2 0.1 -0.1
H18 -0.3 -0.2 0.0
H19 0.2 -0.2 0.0

Cc1ccc(Cl)cc1

Positions:
C1 -1.002 -0.338 -2.003
C2 -0.335 -0.100 -0.678
C3 -1.064 0.356 0.418
C4 -0.461 0.555 1.655
C5 0.894 0.293 1.795
Cl6 1.660 0.549 3.328
C7 1.647 -0.162 0.722
C8 1.026 -0.355 -0.506
H9 -1.362 -1.365 -2.077
H10 -0.309 -0.172 -2.826
H11 -1.857 0.322 -2.135
H12 -2.119 0.566 0.307
H13 -1.031 0.912 2.500
H14 2.575 -0.334 0.832
H15 1.613 -0.704 -1.345

Forces:
C1 0.1 -0.3 0.1
C2 0.6 -0.7 -1.0
C3 0.0 0.4 0.1
C4 -0.1 0.3 1.3
C5 -2.8 0.2 -1.6
Cl6 0.3 -0.3 -0.1
C7 -146.6 27.5 -16.3
C8 -3.0 1.0 0.5
H9 0.0 0.1 0.0
H10 -0.1 0.0 0.0
H11 -0.1 0.1 -0.1
H12 -0.1 -0.1 0.0
H13 0.1 0.0 -0.3
H14 151.5 -28.1 17.7
H15 0.2 -0.1 -0.1

CC(=O)O[C@H]1C=CCC[C@@H]1C(C)(C)C

Positions:
C1 0.234 1.034 3.884
C2 -0.663 0.835 2.699
O3 -1.849 0.626 2.749
O4 0.041 0.908 1.557
C5 -0.699 0.716 0.322
C6 -1.227 2.066 -0.067
C7 -0.969 2.658 -1.232
C8 -0.206 1.972 -2.323
C9 -0.207 0.468 -2.101
C10 0.269 0.105 -0.691
C11 0.502 -1.420 -0.514
C12 0.757 -1.793 0.949
C13 -0.695 -2.234 -1.009
C14 1.743 -1.826 -1.311
H15 0.989 0.250 3.901
H16 0.750 1.988 3.799
H17 -0.355 1.005 4.793
H18 -1.528 0.041 0.541
H19 -1.809 2.571 0.693
H20 -1.337 3.661 -1.411
H21 0.819 2.351 -2.356
H22 -0.652 2.210 -3.291
H23 -1.226 0.099 -2.245
H24 0.418 -0.022 -2.847
H25 1.232 0.602 -0.525
H26 -0.129 -1.645 1.566
H27 1.027 -2.848 1.008
H28 1.572 -1.206 1.373
H29 -0.526 -3.292 -0.806
H30 -1.617 -1.945 -0.501
H31 -0.848 -2.122 -2.081
H32 1.937 -2.891 -1.184
H33 1.629 -1.639 -2.379
H34 2.552 -1.324 -0.991

Forces:
C1 -0.1 -0.1 0.5
C2 0.6 0.2 -0.6
O3 -0.5 -0.1 0.0
O4 0.2 0.2 0.4
C5 -0.7 -0.6 0.3
C6 0.4 -0.3 0.4
C7 -0.2 1.0 -0.6
C8 -1.1 -0.2 -0.6
C9 0.2 -0.7 -0.2
C10 0.1 0.3 -0.2
C11 -2.6 -1.5 -0.4
C12 0.7 0.3 -0.1
C13 -0.1 0.6 0.4
C14 -63.6 -39.6 -26.8
H15 -0.1 0.1 0.1
H16 0.1 0.1 -0.1
H17 0.1 -0.1 -0.1
H18 0.3 0.2 -0.2
H19 -0.1 0.1 0.1
H20 0.1 -0.5 0.1
H21 0.6 0.3 0.0
H22 0.3 -0.1 0.6
H23 0.3 0.2 0.1
H24 -0.2 0.2 0.1
H25 0.2 0.2 -0.1
H26 0.0 0.1 0.0
H27 -0.1 -0.1 -0.1
H28 -0.2 -0.2 0.1
H29 0.0 -0.1 0.1
H30 -0.1 0.0 0.1
H31 0.1 -0.1 -0.2
H32 -1.3 -1.4 -0.5
H33 -1.3 -1.0 0.0
H34 68.1 42.6 27.6

N#CC/C=C/[C@H]1C[C@H]1c1ccco1

Positions:
N1 2.564 3.368 0.611
C2 2.002 2.576 1.238
C3 1.298 1.559 2.017
C4 1.141 0.250 1.292
C5 1.554 0.015 0.047
C6 1.342 -1.238 -0.705
C7 0.496 -2.365 -0.196
C8 -0.023 -1.532 -1.331
C9 -1.138 -0.618 -1.075
C10 -2.123 -0.577 -0.140
C11 -2.883 0.608 -0.402
C12 -2.302 1.193 -1.476
O13 -1.236 0.464 -1.900
H14 1.841 1.412 2.953
H15 0.318 1.957 2.287
H16 0.639 -0.521 1.861
H17 2.155 0.967 -0.607
H18 2.172 -1.523 -1.337
H19 0.815 -3.372 -0.414
H20 0.011 -2.240 0.760
H21 0.008 -1.964 -2.321
H22 -2.292 -1.309 0.630
H23 -3.745 0.968 0.132
H24 -2.515 2.084 -2.036

Forces:
N1 -1.0 -0.9 1.3
C2 1.1 1.3 -0.7
C3 -0.3 0.1 1.0
C4 4.1 6.1 -4.8
C5 37.9 58.9 -42.1
C6 2.8 3.9 -3.0
C7 -0.6 0.1 0.4
C8 0.2 0.1 0.3
C9 -0.4 0.2 0.3
C10 0.4 -0.5 -0.2
C11 -0.8 0.3 0.7
C12 -0.1 -0.2 0.4
O13 0.4 -0.1 -0.3
H14 0.0 0.1 -0.3
H15 -0.2 0.1 -0.1
H16 0.1 -0.9 -0.4
H17 -43.9 -68.6 47.8
H18 -0.2 -0.3 0.3
H19 0.2 0.0 0.1
H20 -0.2 -0.2 0.1
H21 0.0 0.0 0.0
H22 -0.1 0.2 -0.1
H23 0.4 -0.1 -0.4
H24 0.0 0.3 -0.2

N[C@](O)(CCc1ccccc1)C(F)F

Positions:
N1 0.099 1.484 -1.918
C2 1.121 0.828 -1.131
O3 0.994 -0.565 -1.271
C4 1.053 1.293 0.326
C5 -0.339 1.228 0.963
C6 -0.916 -0.161 1.056
C7 -1.943 -0.567 0.203
C8 -2.447 -1.864 0.263
C9 -1.932 -2.771 1.181
C10 -0.914 -2.373 2.042
C11 -0.413 -1.080 1.980
C12 2.532 1.087 -1.669
F13 2.591 0.776 -2.984
F14 2.824 2.413 -1.567
H15 0.217 1.223 -2.890
H16 0.200 2.491 -1.858
H17 0.127 -0.817 -0.934
H18 1.406 2.325 0.375
H19 1.756 0.682 0.897
H20 -1.022 1.860 0.398
H21 -0.262 1.648 1.967
H22 -2.336 0.136 -0.519
H23 -3.241 -2.163 -0.408
H24 -2.320 -3.778 1.227
H25 -0.512 -3.072 2.762
H26 0.382 -0.778 2.651
H27 3.372 0.462 -1.089

Forces:
N1 0.8 0.8 -0.5
C2 0.9 -1.8 1.9
O3 -0.2 -0.2 0.1
C4 0.6 -0.2 -0.1
C5 -0.1 -0.4 -0.4
C6 0.4 0.2 0.5
C7 -0.3 -0.4 -0.1
C8 -0.1 -0.3 0.2
C9 -0.4 0.7 -0.8
C10 0.2 0.1 0.4
C11 0.1 0.2 -0.6
C12 40.4 -27.1 25.3
F13 1.1 0.1 3.4
F14 0.4 -3.3 -0.1
H15 -0.1 0.1 0.2
H16 -0.3 -0.6 0.0
H17 0.1 0.2 -0.1
H18 0.0 -0.1 0.1
H19 -0.3 0.2 -0.4
H20 -0.1 0.2 0.1
H21 0.0 0.0 0.1
H22 0.0 0.2 -0.2
H23 0.3 0.1 0.2
H24 -0.1 -0.3 0.1
H25 0.2 -0.1 0.2
H26 -0.1 0.0 0.1
H27 -43.2 31.9 -29.7

CC(=O)O/C=C/C=C/C=C/C1CCC1

Positions:
C1 -7.107 1.262 0.371
C2 -5.788 1.322 1.075
O3 -5.591 1.751 2.177
O4 -4.809 0.815 0.275
C5 -3.523 0.824 0.775
C6 -2.527 0.350 0.022
C7 -1.156 0.336 0.474
C8 -0.130 -0.130 -0.265
C9 1.245 -0.138 0.180
C10 2.268 -0.598 -0.557
C11 3.687 -0.607 -0.127
C12 4.495 -1.928 -0.225
C13 5.725 -1.098 -0.647
C14 4.753 0.028 -1.059
H15 -7.068 1.889 -0.518
H16 -7.887 1.611 1.038
H17 -7.308 0.243 0.048
H18 -3.382 1.351 2.068
H19 -2.750 -0.035 -0.967
H20 -0.954 0.730 1.466
H21 -0.332 -0.523 -1.258
H22 1.445 0.258 1.171
H23 2.063 -0.992 -1.549
H24 3.780 -0.191 0.878
H25 4.561 -2.545 0.669
H26 4.127 -2.535 -1.052
H27 6.319 -0.808 0.218
H28 6.381 -1.510 -1.409
H29 4.451 -0.076 -2.101
H30 5.038 1.061 -0.872

Forces:
C1 0.5 -0.2 -0.2
C2 -2.4 1.1 2.0
O3 -3.2 0.7 0.5
O4 8.0 2.0 7.6
C5 7.1 36.9 89.2
C6 2.7 2.0 5.5
C7 1.6 -0.1 0.6
C8 -0.9 -0.3 -1.3
C9 0.0 0.1 0.7
C10 0.4 0.1 0.1
C11 0.2 -0.1 -0.2
C12 -0.4 0.3 0.6
C13 0.0 -0.1 -0.7
C14 0.3 -0.2 0.4
H15 -0.1 0.1 -0.1
H16 0.0 -0.1 0.1
H17 0.0 0.2 0.2
H18 -12.0 -42.5 -104.5
H19 -1.1 0.3 0.3
H20 -0.9 -0.2 -0.7
H21 0.3 0.1 0.5
H22 0.0 0.0 -0.1
H23 -0.1 -0.2 -0.3
H24 0.0 -0.1 -0.1
H25 0.0 -0.1 -0.1
H26 -0.1 -0.1 -0.2
H27 0.1 0.1 0.2
H28 -0.1 0.2 0.2
H29 0.0 -0.1 -0.2
H30 0.0 0.1 0.1